# Geometry and vibrations of COCCC(=N)OC, C5H11NO2, calculated (gas phase, Å, at the energy minimum)

19
C5H11NO2
H 0.545 -1.207 -1.595
H -3.619 -0.234 -0.581
H 0.324 0.522 -1.780
O 1.366 1.262 0.464
H -3.179 -1.728 0.251
C 0.357 -0.285 -1.046
H 3.386 1.512 0.845
O -1.834 -1.092 -1.194
H 2.449 -0.127 -0.602
H 2.435 0.843 2.190
N -1.382 0.062 0.721
C 1.491 -0.036 -0.079
C 2.419 1.551 1.356
H 1.477 -0.779 0.728
C -0.997 -0.398 -0.396
H -3.700 -1.790 -1.459
C -3.169 -1.215 -0.708
H -0.623 0.585 1.146
H 2.256 2.554 1.739

Harmonic vibrations (cm^-1): 37, 85, 120, 156, 197, 226, 253, 271, 324, 380, 514, 582, 671, 848, 862, 910, 1001, 1023, 1057, 1106, 1147, 1171, 1187, 1188, 1214, 1227, 1258, 1294, 1343, 1425, 1433, 1464, 1482, 1489, 1491, 1501, 1509, 1513, 1529, 1715, 2986, 2999, 3024, 3056, 3058, 3061, 3109, 3137, 3147, 3169, 3518
Zero-point energy: 4.492 eV
Entropy at 298.15 K (vibrations below 60 cm^-1 counted as 60): 398.1 J/(mol K)
Rotational constants (GHz): 6.120, 0.932, 0.841